# Computed tautomers (gas phase, 298.15 K, ±0.4 kcal/mol)

tautomer A,tautomer B,ΔH (A to B) (kcal/mol),ΔG (A to B) (kcal/mol)
O=C=CC=CC=O,O=CC=CC#CO,32.4,31.6
O=C=CC=CCc1ccccc1,OC#CC=CCc1ccccc1,30.6,29.9